Bond dissociation enthalpies of O=C(O)Oc1nnns1, calculated (gas phase, 298.15 K, from a machine-learned potential, ±2 kJ/mol)

| bond | radicals formed | bond dissociation enthalpy (kJ/mol) |
| --- | --- | --- |
| C-O | O=[C]Oc1nnns1 + [OH] | 478 |
| O-H | [O]C(=O)Oc1nnns1 + [H] | 475 |
| C-O | [O]C(=O)O + [c]1nnns1 | 422 |
| C-O | O=[C]O + [O]c1nnns1 | 326 |